Calculated deprotonation enthalpies of CC(C)(C)CC(C=O)CN (gas phase, 298.15 K, machine-learned potential, ±0.02 eV):

ion formed	atom	deprotonation enthalpy (eV)
CC(C)(C)C[C-](C=O)CN	C	15.527
CC(C)(C)CC(C=O)C[NH-]	N	16.716